Computed bond dissociation enthalpy by substituent (gas phase, 298.15 K, machine-learned potential, ±2 kJ/mol)

substituent      molecule                 product                          bond dissociation enthalpy (kJ/mol)
ethyl            CCc1ccc2cc(N)oc2c1       CCc1c[c]c2cc(N)oc2c1 + [H]       473
bromo            Nc1cc2ccc(Br)cc2o1       Nc1cc2[c]cc(Br)cc2o1 + [H]       475
formyl           Nc1cc2ccc(C=O)cc2o1      Nc1cc2[c]cc(C=O)cc2o1 + [H]      476
methoxycarbonyl  COC(=O)c1ccc2cc(N)oc2c1  COC(=O)c1c[c]c2cc(N)oc2c1 + [H]  476
acetamido        CC(=O)Nc1ccc2cc(N)oc2c1  CC(=O)Nc1c[c]c2cc(N)oc2c1 + [H]  475

substituent     molecule                   product                            bond dissociation enthalpy (kJ/mol)
ethynyl         C#CCOC(=O)c1ccccc1         C#CCOC(=O)c1c[c]ccc1 + [H]         473
formyl          O=CCOC(=O)c1ccccc1         O=CCOC(=O)c1c[c]ccc1 + [H]         473
dimethylamino   CN(C)COC(=O)c1ccccc1       CN(C)COC(=O)c1c[c]ccc1 + [H]       472
methylthio      CSCOC(=O)c1ccccc1          CSCOC(=O)c1c[c]ccc1 + [H]          470
methylsulfonyl  CS(=O)(=O)COC(=O)c1ccccc1  CS(=O)(=O)COC(=O)c1c[c]ccc1 + [H]  474

substituent  molecule                 product                         bond dissociation enthalpy (kJ/mol)
phenoxy      CC(=[N+]=[N-])Oc1ccccc1  [CH3] + [N-]=[N+]=[C]Oc1ccccc1  324
cyclopropyl  CC(=[N+]=[N-])C1CC1      [CH3] + [N-]=[N+]=[C]C1CC1      345
allyl        C=CCC(C)=[N+]=[N-]       C=CC[C]=[N+]=[N-] + [CH3]       359
chloro       CC(Cl)=[N+]=[N-]         [CH3] + [N-]=[N+]=[C]Cl         349
2-thienyl    CC(=[N+]=[N-])c1cccs1    [CH3] + [N-]=[N+]=[C]c1cccs1    332